**Calculated conformers (isolated molecules, atoms numbered as in the SMILES, hydrogens last, from a machine-learned potential, ±0.1 kcal/mol)**

FC(F)[C@@H](Br)CBr:

| conformer | shape | ΔE (kcal/mol) |
| --- | --- | --- |
| 1 | F1-C2-C4-Br5 59°; C2-C4-C6-Br7 66° | 0.00 |
| 2 | F1-C2-C4-Br5 -178°; C2-C4-C6-Br7 -58° | 0.64 |
| 3 | F1-C2-C4-Br5 -72°; C2-C4-C6-Br7 169° | 0.82 |
| 4 | F1-C2-C4-Br5 65°; C2-C4-C6-Br7 173° | 1.45 |
| 5 | F1-C2-C4-Br5 -76°; C2-C4-C6-Br7 73° | 1.75 |

CS(=O)(=O)c1cccc2ccc(C3CC3)cc12:

| conformer | shape | ΔE (kcal/mol) |
| --- | --- | --- |
| 1 | C1-S2-C5-C6 107°; C11-C12-C13-C14 145° | 0.00 |
| 2 | C1-S2-C5-C6 -108°; C11-C12-C13-C14 -34° | 0.02 |
| 3 | C1-S2-C5-C6 108°; C11-C12-C13-C14 152° | 0.65 |
| 4 | C1-S2-C5-C6 0°; C11-C12-C13-C14 -145° | 3.17 |